## Calculated heats of reaction (gas phase, 298.15 K, ±0.03 eV)

reaction: type | reaction enthalpy (eV) | ΔG (eV)
CC1SCCCC1Cl + COc1nccnn1 ⇌ ClC1CCCSC1COc1nccnn1 + methane, C: reverse of the exchange of groups with methane | -0.238 | -0.128
ClC1(Cl)CCCSC1COc1nccnn1 + hydrogen chloride, Cl ⇌ ClC1CCCSC1COc1nccnn1 + chlorine, ClCl: reverse of the chlorination of a saturated carbon | 1.138 | 1.081
ClC1CCC(Cl)C(COc2nccnn2)S1 + hydrogen chloride, Cl ⇌ ClC1CCCSC1COc1nccnn1 + chlorine, ClCl: reverse of the chlorination of a saturated carbon | 1.232 | 1.184
OC1CCCSC1COc1nccnn1 + hydrogen chloride, Cl ⇌ ClC1CCCSC1COc1nccnn1 + water, O: reverse of the exchange of chlorine for hydroxyl | -0.207 | -0.250
O=[N+]([O-])c1cnc(OCC2SCCCC2Cl)nn1 + water, O ⇌ ClC1CCCSC1COc1nccnn1 + nitric acid, O[N+](=O)[O-]: reverse of the nitration of the aromatic ring with nitric acid | 1.038 | 0.971
C1=C(COc2nccnn2)SCCC1 + hydrogen chloride, Cl ⇌ ClC1CCCSC1COc1nccnn1: reverse of the loss of hydrogen chloride | -0.612 | -0.125
Clc1cnc(OCC2SCCCC2Cl)nn1 + hydrogen chloride, Cl ⇌ ClC1CCCSC1COc1nccnn1 + chlorine, ClCl: reverse of the chlorination of the aromatic ring | 1.192 | 1.139
Clc1cnnc(OCC2SCCCC2Cl)n1 + hydrogen chloride, Cl ⇌ ClC1CCCSC1COc1nccnn1 + chlorine, ClCl: reverse of the chlorination of the aromatic ring | 1.316 | 1.282
CCc1ccsc1 ⇌ C=Cc1ccsc1 + hydrogen, [H][H]: reverse of the hydrogenation of the C=C bond | 1.195 | 0.831
ethylene, C=C + Cc1ccsc1 ⇌ C=Cc1ccsc1 + methane, C: reverse of the exchange of groups with methane | -0.318 | -0.267
BrCCc1ccsc1 ⇌ C=Cc1ccsc1 + hydrogen bromide, Br: reverse of the addition of hydrogen bromide to the C=C bond | 0.623 | 0.180
C=Cc1ccsc1Cl + hydrogen chloride, Cl ⇌ C=Cc1ccsc1 + chlorine, ClCl: reverse of the chlorination of the aromatic ring | 1.117 | 1.102
ClCCc1ccsc1 ⇌ C=Cc1ccsc1 + hydrogen chloride, Cl: reverse of the addition of hydrogen chloride to the C=C bond | 0.528 | 0.087
C1=CCC(c2ccsc2)CC1 ⇌ C=Cc1ccsc1 + 1,3-butadiene, C=CC=C: reverse of the Diels-Alder reaction with 1,3-butadiene | 1.609 | 0.974
C=Cc1csc([N+](=O)[O-])c1 + water, O ⇌ C=Cc1ccsc1 + nitric acid, O[N+](=O)[O-]: reverse of the nitration of the aromatic ring with nitric acid | 1.141 | 1.086
OCCc1ccsc1 ⇌ C=Cc1ccsc1 + water, O: reverse of the addition of water to the C=C bond | 0.288 | -0.194